**Electron affinities of radicals (computed, gas phase, 298.15 K, ±1.7 kJ/mol)**

radical: anion; electron affinity (kJ/mol)
[O]C1=CCC1: [O-]C1=CCC1; 170